Computed conformers (isolated molecules, atoms numbered as in the SMILES, hydrogens last, machine-learned potential, ±0.004 eV)

N=C(CC(F)F)c1ccc(F)cc1:

conformer	shape	ΔE (eV)
1	N1-C2-C3-C4 -67°; C2-C3-C4-F5 -66°; N1-C2-C7-C8 -35°	0.000
2	N1-C2-C3-C4 -103°; C2-C3-C4-F5 66°; N1-C2-C7-C8 -173°	0.017
3	N1-C2-C3-C4 12°; C2-C3-C4-F5 174°; N1-C2-C7-C8 -6°	0.036
4	N1-C2-C3-C4 -84°; C2-C3-C4-F5 175°; N1-C2-C7-C8 -10°	0.038
5	N1-C2-C3-C4 -122°; C2-C3-C4-F5 61°; N1-C2-C7-C8 -141°	0.052

O=C(O)[C@H]1CCC[C@H]1COCc1ccc(C#CCO)[nH]1:

conformer	shape	ΔE (eV)
1	O1-C2-O3-H21 -5°; O1-C2-C4-C5 -9°; C7-C8-C9-O10 172°; C8-C9-O10-C11 -170°; C9-O10-C11-C12 61°; hydrogen bond N20-H···O1 1.92 Å	0.000
2	O1-C2-O3-H21 4°; O1-C2-C4-C5 143°; C7-C8-C9-O10 55°; C8-C9-O10-C11 164°; C9-O10-C11-C12 -166°; hydrogen bond N20-H···O1 1.96 Å	0.076
3	O1-C2-O3-H21 0°; O1-C2-C4-C5 -173°; C7-C8-C9-O10 73°; C8-C9-O10-C11 -171°; C9-O10-C11-C12 -59°; hydrogen bond N20-H···O1 1.98 Å	0.125
4	O1-C2-O3-H21 0°; O1-C2-C4-C5 131°; C7-C8-C9-O10 178°; C8-C9-O10-C11 -165°; C9-O10-C11-C12 164°; hydrogen bond N20-H···O1 2.03 Å	0.150
5	O1-C2-O3-H21 0°; O1-C2-C4-C5 -81°; C7-C8-C9-O10 173°; C8-C9-O10-C11 -178°; C9-O10-C11-C12 -179°	0.227